Relaxed molecules, computed positions (Å). Atoms in the order of the SMILES, hydrogens last

atom,x (Å),y (Å),z (Å)
C1,2.22,-1.15,0.94
C2,1.09,-0.60,0.47
C3,1.07,0.73,-0.06
C4,1.02,1.85,-0.51
C5,0.98,3.20,-1.06
C6,-0.17,-1.35,0.50
C7,-1.34,-0.89,0.06
C8,-2.57,-1.72,0.13
F9,-3.09,-1.89,-1.11
F10,-3.53,-1.09,0.87
H11,3.16,-0.61,0.93
H12,2.21,-2.16,1.34
H13,-0.04,3.48,-1.31
H14,1.37,3.92,-0.34
H15,1.58,3.26,-1.97
H16,-0.11,-2.35,0.92
H17,-1.44,0.10,-0.36
H18,-2.40,-2.71,0.56

Bonds of each atom but hydrogen, with their lengths:
C1: C2 1.34, H11 1.08, H12 1.09
C2: C1 1.34, C3 1.43, C6 1.47
C3: C2 1.43, C4 1.21
C4: C3 1.21, C5 1.46
C5: C4 1.46, H13 1.09, H14 1.09, H15 1.09
C6: C2 1.47, C7 1.33, H16 1.09
C7: C6 1.33, C8 1.49, H17 1.08
C8: C7 1.49, F9 1.36, F10 1.37, H18 1.09
F9: C8 1.36
F10: C8 1.37

Double bonds: C1=C2, C6=C7
Triple bond: C3#C4

SMILES: C=C(C#CC)/C=C/C(F)F

atom,x (Å),y (Å),z (Å)
O1,-0.37,-0.19,-1.38
C2,-0.10,0.63,-0.52
C3,0.23,0.28,0.87
C4,-0.06,-0.91,1.44
C5,-0.71,-2.08,0.75
O6,0.12,-2.68,-0.22
C7,-0.08,2.10,-0.87
S8,1.65,2.66,-0.99
H9,0.69,1.05,1.47
H10,0.20,-1.03,2.48
H11,-1.66,-1.76,0.30
H12,-0.93,-2.85,1.48
H13,0.16,-2.04,-0.95
H14,-0.52,2.70,-0.07
H15,-0.61,2.27,-1.80
H16,1.99,1.83,-1.98

Bonds of each atom but hydrogen, with their lengths:
O1: C2 1.22
C2: O1 1.22, C3 1.47, C7 1.51
C3: C2 1.47, C4 1.35, H9 1.08
C4: C3 1.35, C5 1.51, H10 1.08
C5: C4 1.51, O6 1.41, H11 1.10, H12 1.08
O6: C5 1.41, H13 0.97
C7: C2 1.51, S8 1.82, H14 1.09, H15 1.08
S8: C7 1.82, H16 1.34

Double bonds: O1=C2, C3=C4

SMILES: O=C(/C=C\CO)CS

atom,x (Å),y (Å),z (Å)
C1,-0.85,2.96,-0.71
N2,-0.89,1.58,-0.27
C3,-1.86,1.27,0.76
C4,-0.20,0.64,-0.97
O5,0.55,0.94,-1.90
C6,-0.33,-0.80,-0.54
P7,0.73,-1.16,0.94
C8,0.65,-3.00,0.87
C9,2.37,-0.90,0.18
H10,-0.61,3.61,0.13
H11,-0.08,3.06,-1.47
H12,-1.81,3.26,-1.13
H13,-1.56,0.40,1.33
H14,-1.91,2.12,1.45
H15,-2.86,1.11,0.34
H16,-0.01,-1.40,-1.39
H17,-1.36,-1.06,-0.29
H18,1.35,-3.41,1.59
H19,-0.35,-3.34,1.14
H20,0.89,-3.38,-0.13
H21,2.51,0.15,-0.05
H22,2.49,-1.47,-0.75
H23,3.14,-1.20,0.89

Bonds of each atom but hydrogen, with their lengths:
C1: N2 1.45, H10 1.09, H11 1.09, H12 1.09
N2: C1 1.45, C3 1.45, C4 1.36
C3: N2 1.45, H13 1.08, H14 1.10, H15 1.10
C4: N2 1.36, O5 1.23, C6 1.51
O5: C4 1.23
C6: C4 1.51, P7 1.86, H16 1.09, H17 1.09
P7: C6 1.86, C8 1.84, C9 1.83
C8: P7 1.84, H18 1.08, H19 1.09, H20 1.10
C9: P7 1.83, H21 1.08, H22 1.10, H23 1.09

Double bond: C4=O5

SMILES: CN(C)C(=O)CP(C)C

atom,x (Å),y (Å),z (Å)
C1,0.19,-1.54,1.17
N2,0.67,-0.45,0.33
C3,2.07,-0.18,0.62
C4,-0.13,0.72,0.53
C5,-0.08,1.79,-0.50
C6,-1.32,0.91,-0.38
Si7,-1.63,-0.33,-1.73
H8,-0.86,-1.73,0.96
H9,0.75,-2.44,0.96
H10,0.29,-1.30,2.24
H11,2.23,0.10,1.67
H12,2.66,-1.08,0.41
H13,2.42,0.62,-0.02
H14,-0.25,1.05,1.57
H15,0.56,1.62,-1.35
H16,-0.16,2.82,-0.17
H17,-2.18,1.38,0.06
H18,-1.89,-1.68,-1.21
H19,-0.49,-0.38,-2.67
H20,-2.83,0.10,-2.48

Bonds of each atom but hydrogen, with their lengths:
C1: N2 1.46, H8 1.09, H9 1.08, H10 1.10
N2: C1 1.46, C3 1.45, C4 1.43
C3: N2 1.45, H11 1.10, H12 1.10, H13 1.08
C4: N2 1.43, C5 1.49, C6 1.51, H14 1.10
C5: C4 1.49, C6 1.53, H15 1.08, H16 1.08
C6: C4 1.51, C5 1.53, Si7 1.86, H17 1.07
Si7: C6 1.86, H18 1.47, H19 1.48, H20 1.48

SMILES: CN(C)[C@H]1C[C@H]1[SiH3]